Calculated positions (Å), molecules relaxed and distorted. Atoms in the order of the SMILES, hydrogens last

CS[C@@H](O)/C=C\C(=O)CCl

6.658 eV higher:
19
positions
C 0.991 2.997 -1.341
S 1.374 1.496 -0.438
C -0.345 1.473 0.355
O -1.363 1.389 -0.677
C -0.318 0.148 1.382
C -0.084 -1.300 1.216
C -0.525 -1.744 0.067
O -0.797 -1.277 -1.079
C -0.149 -3.369 0.187
Cl -1.250 -4.010 1.307
H 1.841 3.212 -2.054
H 0.940 3.941 -0.769
H 0.147 3.034 -2.024
H -0.408 2.209 0.893
H -1.183 0.209 -0.805
H 0.218 0.562 2.522
H -0.078 -1.730 2.096
H -0.505 -3.735 -0.793
H 0.703 -3.532 0.278

Relaxed:
19
positions
C 1.074 3.072 -1.317
S 1.393 1.537 -0.427
C -0.260 1.347 0.339
O -1.297 1.201 -0.574
C -0.087 0.251 1.352
C -0.169 -1.083 1.206
C -0.427 -1.844 -0.031
O -0.738 -1.366 -1.107
C -0.221 -3.344 0.054
Cl -1.227 -4.058 1.337
H 1.926 3.246 -1.967
H 0.969 3.907 -0.629
H 0.176 2.961 -1.917
H -0.460 2.275 0.873
H -1.177 0.339 -1.006
H 0.193 0.607 2.336
H 0.020 -1.692 2.079
H -0.500 -3.793 -0.892
H 0.817 -3.566 0.292

C=NOC(=O)CS(C)(=O)=O

Relaxed:
17
positions
C -1.790 -3.242 -0.451
N -0.625 -2.752 -0.326
O -0.731 -1.542 0.417
C 0.403 -0.803 0.361
O 1.400 -1.079 -0.238
C 0.205 0.462 1.154
S -0.078 1.858 0.070
C 1.463 2.079 -0.754
O -0.310 2.988 0.918
O -1.060 1.458 -0.892
H -2.679 -2.761 -0.059
H -1.848 -4.178 -0.984
H 1.089 0.673 1.752
H -0.681 0.427 1.783
H 2.216 2.357 -0.022
H 1.729 1.162 -1.270
H 1.297 2.891 -1.458

0.545 eV higher:
17
positions
C -1.790 -3.242 -0.451
N -0.625 -2.752 -0.326
O -0.731 -1.542 0.417
C 0.403 -0.803 0.361
O 1.400 -1.079 -0.238
C 0.205 0.462 1.154
S -0.078 1.858 0.070
C 1.463 2.079 -0.754
O -0.310 2.988 0.918
O -1.060 1.458 -0.892
H -2.679 -2.761 -0.059
H -1.848 -4.178 -0.984
H 1.089 0.673 1.752
H -0.681 0.427 1.783
H 2.216 2.357 -0.022
H 1.782 0.978 -1.373
H 1.297 2.891 -1.458